## Computed geometry (isolated molecules, Å, at the energy minimum)

### c1ccc(CNc2cnco2)cc1, C10H10N2O

23
c1ccc(CNc2cnco2)cc1 C10H10N2O
C 2.05 -3.29 0.21
C 1.27 -2.78 1.25
C 0.73 -1.50 1.15
C 0.95 -0.73 0.02
C 0.36 0.66 -0.08
N -1.08 0.62 0.10
C -1.71 1.84 -0.03
C -1.28 3.13 -0.10
N -2.40 3.96 -0.14
C -3.40 3.15 -0.11
O -3.07 1.83 -0.03
C 1.71 -1.24 -1.02
C 2.27 -2.52 -0.93
H 2.48 -4.28 0.29
H 1.10 -3.37 2.14
H 0.12 -1.11 1.96
H 0.77 1.29 0.71
H 0.64 1.11 -1.04
H -1.53 -0.11 -0.43
H -0.28 3.51 -0.12
H -4.45 3.38 -0.14
H 1.88 -0.65 -1.91
H 2.86 -2.91 -1.74

Rotational constants (GHz): 3.159, 0.321, 0.307

### O=C(/C=C(/O)Oc1ccccc1)CS, C10H10O3S

24
O=C(/C=C(/O)Oc1ccccc1)CS C10H10O3S
O 4.09 -0.18 1.58
C 2.94 0.07 1.26
C 2.61 0.24 -0.16
C 1.42 0.53 -0.71
O 1.19 0.61 -2.03
O 0.33 0.85 0.01
C -0.92 0.42 -0.44
C -1.94 1.35 -0.43
C -3.22 0.93 -0.80
C -3.45 -0.39 -1.17
C -2.40 -1.30 -1.18
C -1.12 -0.90 -0.80
C 1.88 0.17 2.33
S 0.84 -1.32 2.34
H 3.45 0.11 -0.83
H 1.98 0.32 -2.50
H -1.74 2.36 -0.14
H -4.03 1.65 -0.79
H -4.44 -0.70 -1.46
H -2.58 -2.33 -1.46
H -0.30 -1.61 -0.77
H 1.20 0.99 2.16
H 2.38 0.28 3.29
H 1.82 -2.16 2.70

Rotational constants (GHz): 1.133, 0.384, 0.330